## Calculated tautomers (gas phase, 298.15 K, machine-learned potential, ±1.9 kJ/mol)

{"tautomer_a": "N#CCC=CC(=O)CC#N", "tautomer_b": "N#CC=C(O)C=CCC#N", "delta_h_a_to_b_kj_per_mol": 7.6, "delta_g_a_to_b_kj_per_mol": 9.6}
{"tautomer_a": "N#CCC=CC(=O)CC#N", "tautomer_b": "N#CC=CC=C(O)CC#N", "delta_h_a_to_b_kj_per_mol": 14.7, "delta_g_a_to_b_kj_per_mol": 16.3}
{"tautomer_a": "N#CCC=CC(=O)CC#N", "tautomer_b": "N#CC=CCC(=O)CC#N", "delta_h_a_to_b_kj_per_mol": -2.8, "delta_g_a_to_b_kj_per_mol": -2.8}
{"tautomer_a": "N#CCC=CC(=O)CC#N", "tautomer_b": "N#CC=CCC(O)=CC#N", "delta_h_a_to_b_kj_per_mol": 15.3, "delta_g_a_to_b_kj_per_mol": 19.4}
{"tautomer_a": "N#CCC=CC(=O)CC1CC1", "tautomer_b": "N#CC=CCC(=O)CC1CC1", "delta_h_a_to_b_kj_per_mol": -1.8, "delta_g_a_to_b_kj_per_mol": 0.1}
{"tautomer_a": "N#CCC=CC(=O)CC1CC1", "tautomer_b": "N#CCC=CC(O)=CC1CC1", "delta_h_a_to_b_kj_per_mol": 24.5, "delta_g_a_to_b_kj_per_mol": 26.5}
{"tautomer_a": "N#CCC=CC(=O)CC1CC1", "tautomer_b": "N#CC=CC=C(O)CC1CC1", "delta_h_a_to_b_kj_per_mol": 14.8, "delta_g_a_to_b_kj_per_mol": 16.5}
{"tautomer_a": "N#CCC=CC(=O)CC1CC1", "tautomer_b": "N#CC=CCC(O)=CC1CC1", "delta_h_a_to_b_kj_per_mol": 32.9, "delta_g_a_to_b_kj_per_mol": 35.3}
{"tautomer_a": "N#CCC=CC(=O)CCO", "tautomer_b": "N#CC=CCC(O)=CCO", "delta_h_a_to_b_kj_per_mol": 31.2, "delta_g_a_to_b_kj_per_mol": 37.6}
{"tautomer_a": "N#CCC=CC(=O)CCO", "tautomer_b": "N#CCC=CC(O)=CCO", "delta_h_a_to_b_kj_per_mol": 30.8, "delta_g_a_to_b_kj_per_mol": 32.0}
{"tautomer_a": "N#CCC=CC(=O)CCO", "tautomer_b": "N#CC=CC=C(O)CCO", "delta_h_a_to_b_kj_per_mol": 11.0, "delta_g_a_to_b_kj_per_mol": 12.8}
{"tautomer_a": "N#CCC=CC(=O)CCO", "tautomer_b": "N#CC=CCC(=O)CCO", "delta_h_a_to_b_kj_per_mol": -0.8, "delta_g_a_to_b_kj_per_mol": -0.9}
{"tautomer_a": "N#CCC=CC(=O)CF", "tautomer_b": "N#CCC=CC(O)=CF", "delta_h_a_to_b_kj_per_mol": 42.8, "delta_g_a_to_b_kj_per_mol": 44.8}
{"tautomer_a": "N#CCC=CC(=O)CF", "tautomer_b": "N#CC=CCC(O)=CF", "delta_h_a_to_b_kj_per_mol": 33.6, "delta_g_a_to_b_kj_per_mol": 36.1}
{"tautomer_a": "N#CCC=CC(=O)CF", "tautomer_b": "N#CC=CC=C(O)CF", "delta_h_a_to_b_kj_per_mol": 9.2, "delta_g_a_to_b_kj_per_mol": 11.4}
{"tautomer_a": "N#CCC=CC(=O)CF", "tautomer_b": "N#CC=CCC(=O)CF", "delta_h_a_to_b_kj_per_mol": -3.4, "delta_g_a_to_b_kj_per_mol": -3.4}
{"tautomer_a": "N#CCC=CC(=O)CN", "tautomer_b": "N#CCC=CC(O)C=N", "delta_h_a_to_b_kj_per_mol": 34.0, "delta_g_a_to_b_kj_per_mol": 38.9}
{"tautomer_a": "N#CCC=CC(=O)CN", "tautomer_b": "N#CC=CC=C(O)CN", "delta_h_a_to_b_kj_per_mol": 3.5, "delta_g_a_to_b_kj_per_mol": 8.3}
{"tautomer_a": "N#CCC=CC(=O)CN", "tautomer_b": "N#CC=CCC(O)C=N", "delta_h_a_to_b_kj_per_mol": 24.5, "delta_g_a_to_b_kj_per_mol": 29.1}
{"tautomer_a": "N#CCC=CC(=O)CN", "tautomer_b": "N#CC=CCC(O)=CN", "delta_h_a_to_b_kj_per_mol": 28.9, "delta_g_a_to_b_kj_per_mol": 33.4}
{"tautomer_a": "NC(=O)CC(=O)C=CCBr", "tautomer_b": "N=C(O)CC(=O)C=CCBr", "delta_h_a_to_b_kj_per_mol": 57.1, "delta_g_a_to_b_kj_per_mol": 57.8}
{"tautomer_a": "NC(=O)CC(=O)C=CCBr", "tautomer_b": "N=C(O)C=C(O)C=CCBr", "delta_h_a_to_b_kj_per_mol": 46.6, "delta_g_a_to_b_kj_per_mol": 50.8}
{"tautomer_a": "NC(=O)CC(=O)C=CCBr", "tautomer_b": "NC(=O)C=C(O)C=CCBr", "delta_h_a_to_b_kj_per_mol": -12.5, "delta_g_a_to_b_kj_per_mol": -11.9}
{"tautomer_a": "NC(=O)CC(=O)C=CCBr", "tautomer_b": "NC(O)=CC(=O)C=CCBr", "delta_h_a_to_b_kj_per_mol": 9.1, "delta_g_a_to_b_kj_per_mol": 11.8}